## Vibrations, calculated (isolated molecules, harmonic)

### C1CCc2c(nnc3c2SC3)C1, C9H10N2S

Vibrational wavenumbers, cm⁻¹: 85, 102, 171, 203, 213, 301, 344, 407, 428, 451, 491, 534, 550, 585, 627, 665, 744, 760, 833, 837, 878, 893, 918, 972, 985, 1030, 1072, 1083, 1103, 1106, 1157, 1174, 1193, 1216, 1261, 1277, 1303, 1348, 1373, 1382, 1388, 1403, 1427, 1461, 1482, 1482, 1499, 1506, 1589, 1642, 3022, 3027, 3034, 3038, 3070, 3092, 3093, 3098, 3107, 3168
Zero-point energy: 111.1 kcal/mol
Entropy at 298.15 K (vibrations below 60 cm^-1 counted as 60): 403.9 J/(mol K)
Rotational constants (GHz): 1.650, 0.652, 0.478

### C1CCc2nnc(CN[C@H]3C[C@H]4SCC[C@@H]4CN3)nc2CC1, C16H25N5S

Vibrational wavenumbers, cm⁻¹: 13, 22, 28, 55, 87, 100, 108, 140, 158, 181, 216, 230, 258, 280, 297, 320, 334, 338, 357, 367, 418, 431, 438, 462, 480, 503, 515, 520, 526, 539, 598, 604, 697, 708, 722, 747, 781, 804, 817, 823, 846, 849, 850, 866, 895, 904, 909, 948, 969, 976, 981, 993, 996, 999, 1019, 1055, 1062, 1081, 1098, 1105, 1110, 1116, 1126, 1132, 1145, 1157, 1177, 1181, 1184, 1188, 1214, 1224, 1247, 1249, 1265, 1282, 1291, 1293, 1303, 1312, 1313, 1319, 1349, 1352, 1354, 1359, 1376, 1381, 1382, 1391, 1393, 1396, 1403, 1403, 1422, 1436, 1477, 1480, 1486, 1487, 1490, 1490, 1493, 1496, 1497, 1502, 1502, 1508, 1577, 1591, 2917, 2995, 3011, 3016, 3023, 3024, 3027, 3032, 3033, 3036, 3038, 3069, 3071, 3076, 3080, 3083, 3085, 3092, 3096, 3110, 3113, 3126, 3136, 3492, 3513
Zero-point energy: 257.3 kcal/mol
Entropy at 298.15 K (vibrations below 60 cm^-1 counted as 60): 595.2 J/(mol K)
Rotational constants (GHz): 0.436, 0.131, 0.126

### C1CCc2nnc(CN[C@H]3C[C@@H]4SCC[C@@H]4CN3)nc2CC1, C16H25N5S

Vibrational wavenumbers, cm⁻¹: 12, 23, 38, 55, 87, 106, 116, 132, 172, 192, 213, 229, 237, 276, 286, 300, 323, 336, 362, 379, 394, 428, 435, 462, 505, 514, 525, 535, 552, 605, 628, 650, 651, 695, 708, 716, 719, 776, 807, 817, 819, 847, 856, 879, 887, 902, 931, 950, 959, 967, 976, 980, 997, 1024, 1036, 1047, 1053, 1069, 1085, 1094, 1104, 1118, 1124, 1140, 1147, 1170, 1176, 1183, 1193, 1200, 1222, 1227, 1249, 1261, 1271, 1277, 1284, 1294, 1300, 1306, 1315, 1323, 1332, 1345, 1352, 1367, 1370, 1373, 1380, 1381, 1391, 1400, 1402, 1427, 1430, 1436, 1472, 1476, 1480, 1486, 1488, 1490, 1496, 1496, 1502, 1505, 1508, 1517, 1578, 1594, 2930, 2958, 3017, 3025, 3027, 3033, 3034, 3038, 3040, 3044, 3048, 3058, 3067, 3072, 3076, 3080, 3084, 3087, 3089, 3090, 3109, 3114, 3123, 3492, 3554
Zero-point energy: 257.3 kcal/mol
Entropy at 298.15 K (vibrations below 60 cm^-1 counted as 60): 594.7 J/(mol K)
Rotational constants (GHz): 0.583, 0.112, 0.108

### C1CCc2nonc2C1, C6H8N2O

Vibrational wavenumbers, cm⁻¹: 109, 210, 316, 320, 382, 438, 497, 622, 662, 673, 713, 829, 858, 883, 914, 921, 967, 982, 1035, 1083, 1107, 1163, 1192, 1239, 1273, 1287, 1359, 1364, 1373, 1385, 1440, 1486, 1486, 1498, 1505, 1539, 1630, 3031, 3039, 3050, 3050, 3098, 3099, 3111, 3112
Zero-point energy: 87.7 kcal/mol
Entropy at 298.15 K (vibrations below 60 cm^-1 counted as 60): 338.1 J/(mol K)
Rotational constants (GHz): 3.395, 1.556, 1.116

### C1CCc2nonc2CC1, C7H10N2O

Vibrational wavenumbers, cm⁻¹: 97, 159, 230, 275, 339, 342, 393, 448, 503, 620, 632, 675, 753, 804, 843, 870, 903, 919, 926, 972, 981, 1033, 1056, 1106, 1123, 1164, 1204, 1244, 1256, 1285, 1307, 1370, 1381, 1387, 1393, 1400, 1458, 1482, 1484, 1490, 1497, 1498, 1540, 1629, 3017, 3032, 3032, 3037, 3038, 3074, 3083, 3086, 3109, 3110
Zero-point energy: 105.9 kcal/mol
Entropy at 298.15 K (vibrations below 60 cm^-1 counted as 60): 366.1 J/(mol K)
Rotational constants (GHz): 2.458, 1.207, 0.870

### C1CCc2sc(OCC3CCSCC3)nc2C1, C13H19NOS2

Vibrational wavenumbers, cm⁻¹: 23, 30, 35, 82, 102, 142, 170, 196, 232, 240, 251, 296, 300, 333, 340, 379, 411, 422, 432, 466, 523, 542, 556, 583, 613, 647, 679, 712, 714, 782, 800, 816, 834, 863, 909, 921, 925, 940, 946, 976, 1002, 1032, 1044, 1054, 1080, 1090, 1104, 1106, 1124, 1158, 1160, 1175, 1212, 1224, 1233, 1264, 1270, 1270, 1279, 1305, 1306, 1316, 1322, 1341, 1356, 1372, 1378, 1387, 1396, 1407, 1411, 1419, 1469, 1475, 1478, 1483, 1486, 1493, 1494, 1495, 1506, 1571, 1625, 3016, 3023, 3023, 3025, 3030, 3033, 3035, 3035, 3039, 3062, 3066, 3071, 3079, 3080, 3089, 3092, 3106, 3108, 3122
Zero-point energy: 192.2 kcal/mol
Entropy at 298.15 K (vibrations below 60 cm^-1 counted as 60): 530.7 J/(mol K)
Rotational constants (GHz): 0.831, 0.166, 0.155